Proton affinities (computed, isolated molecules, 298.15 K, ±0.4 kcal/mol):

**COCCC=C[N+](=O)[O-]**

ion formed: atom | proton affinity (kcal/mol)
C[OH+]CCC=C[N+](=O)[O-]: O | 203.2

**CP(C)C1CCN1**

C[PH+](C)C1CCN1: P | 231.3
CP(C)C1CC[NH2+]1: N | 228.2

**O=C(O)C(Br)CO**

OCC(Br)C(O)=[OH+]: O | 195.6